Calculated enthalpies of isomers (isolated molecules, 298.15 K)

C3H4FNO3S (±0.19 kcal/mol)

| isomer | ΔH relative to the lowest isomer listed (kcal/mol) |
| --- | --- |
| CO[C@]1(F)S[C@H]1[N+](=O)[O-] | 0.6 |
| CO[C@]1(F)S[C@@H]1[N+](=O)[O-] | 0.0 |

C12H16N4O4 (±0.3 kcal/mol)

| isomer | ΔH relative to the lowest isomer listed (kcal/mol) |
| --- | --- |
| O=C[C@H]1C[C@H](CNC#CCc2ncno2)NC(O)(O)C1 | 0.0 |
| O=C[C@H]1C[C@@H](CNC#CCc2ncno2)NC(O)(O)C1 | 1.3 |

C11H15N5 (±0.3 kcal/mol)

| isomer | ΔH relative to the lowest isomer listed (kcal/mol) |
| --- | --- |
| C(#C[C@H]1C[C@H]2NCN[C@H]2CN1)c1cn[nH]c1 | 0.4 |
| C(#C[C@H]1C[C@@H]2NCN[C@@H]2CN1)c1cn[nH]c1 | 0.0 |
| C(#C[C@H]1C[C@@H]2NCN[C@H]2CN1)c1cn[nH]c1 | 3.9 |
| C(#C[C@H]1C[C@H]2NCN[C@@H]2CN1)c1cn[nH]c1 | 4.7 |

C12H16OS (±0.2 kcal/mol)

| isomer | ΔH relative to the lowest isomer listed (kcal/mol) |
| --- | --- |
| C[S@](=O)[C@@H]1CC[C@@H](c2ccccc2)C1 | 1.1 |
| C[S@](=O)[C@@H]1CC[C@H](c2ccccc2)C1 | 0.0 |
| C[S@](=O)[C@H]1CC[C@@H](c2ccccc2)C1 | 1.0 |
| C[S@](=O)[C@H]1CC[C@H](c2ccccc2)C1 | 1.3 |

C11H13NO2 (±0.6 kcal/mol)

| isomer | ΔH relative to the lowest isomer listed (kcal/mol) |
| --- | --- |
| CN(/C=C\Oc1ccccc1)CC=O | 46.3 |
| Cc1ccc(/C=C/[C@H](O)C(N)=O)cc1 | 0.0 |
| CO[C@H](C=O)/C=C/c1ccc(N)cc1 | 34.3 |
| NC[C@H](C=O)/C=C\Oc1ccccc1 | 35.3 |

C15H23F3O2 (±0.3 kcal/mol)

| isomer | ΔH relative to the lowest isomer listed (kcal/mol) |
| --- | --- |
| CC(=O)[C@H]1CCC[C@@H]2CC[C@H](OC(F)(F)F)C[C@@H]2CC1 | 1.9 |
| CC(=O)[C@H]1CCC[C@H]2CC[C@H](OC(F)(F)F)C[C@H]2CC1 | 1.4 |
| CC(=O)[C@H]1CCC[C@H]2CC[C@H](OC(F)(F)F)C[C@@H]2CC1 | 0.0 |
| CC(=O)[C@H]1CCC[C@H]2CC[C@@H](OC(F)(F)F)C[C@@H]2CC1 | 2.8 |

C6H7FO (±0.18 kcal/mol)

| isomer | ΔH relative to the lowest isomer listed (kcal/mol) |
| --- | --- |
| CC#C/C=C\OCF | 0.1 |
| CC#C/C=C/OCF | 0.0 |

C11H7N5O (±0.3 kcal/mol)

| isomer | ΔH relative to the lowest isomer listed (kcal/mol) |
| --- | --- |
| C(=C/c1ccnc2onnc12)/c1ccncn1 | 5.7 |
| C(=C\c1ccnc2onnc12)/c1ccncn1 | 0.0 |